## Bond strengths (computed, isolated molecules, 298.15 K, machine-learned potential, ±0.5 kcal/mol)

### CC(=O)OCC(C)C#N

bond,radicals formed,bond dissociation enthalpy (kcal/mol)
C-C,[CH3] + CC(C#N)CO[C]=O,95.9
C-O,C[C]=O + CC(C#N)C[O],99.8
C-O,CC([O])=O + [CH2]C(C)C#N,89.8
C-C,[CH2]OC(C)=O + C[CH]C#N,80.6
C-C,CC(=O)OC[CH]C#N + [CH3],83.9
C-C,C[CH]COC(C)=O + [C]#N,119.1
C-H,[CH2]C(=O)OCC(C)C#N + [H],98.6
C-H,CC(=O)O[CH]C(C)C#N + [H],99.4
C-H,C[C](C#N)COC(C)=O + [H],91.9
C-H,[CH2]C(C#N)COC(C)=O + [H],103.1

### OB(O)C=CCc1ccccc1

bond,radicals formed,bond dissociation enthalpy (kcal/mol)
B-O,[OH] + O[B]C=CCc1ccccc1,149.0
C-B,O[B]O + [CH]=CCc1ccccc1,117.0
C-C,[CH]=CB(O)O + [CH2]c1ccccc1,87.2
C-C,[CH2]C=CB(O)O + [c]1ccccc1,87.1
O-H,[O]B(O)C=CCc1ccccc1 + [H],115.5
C-H,OB(O)[C]=CCc1ccccc1 + [H],104.9
C-H,OB(O)C=[C]Cc1ccccc1 + [H],105.9
C-H,OB(O)C=C[CH]c1ccccc1 + [H],77.1
C-H,OB(O)C=CCc1[c]cccc1 + [H],113.2
C-H,OB(O)C=CCc1c[c]ccc1 + [H],112.5
C-H,OB(O)C=CCc1cc[c]cc1 + [H],112.9